Conformers (computed, gas phase, atoms numbered as in the SMILES, hydrogens last, ±0.1 kcal/mol)

Clc1ccc(CSCBr)cc1

{"conformer": "1", "shape": "C4-C5-C6-S7 -71°; C5-C6-S7-C8 -57°; C6-S7-C8-Br9 -67°", "delta_e_kcal_per_mol": 0.00}
{"conformer": "2", "shape": "C4-C5-C6-S7 90°; C5-C6-S7-C8 180°; C6-S7-C8-Br9 68°", "delta_e_kcal_per_mol": 2.01}
{"conformer": "3", "shape": "C4-C5-C6-S7 67°; C5-C6-S7-C8 61°; C6-S7-C8-Br9 -87°", "delta_e_kcal_per_mol": 2.67}
{"conformer": "4", "shape": "C4-C5-C6-S7 66°; C5-C6-S7-C8 59°; C6-S7-C8-Br9 179°", "delta_e_kcal_per_mol": 4.11}
{"conformer": "5", "shape": "C4-C5-C6-S7 89°; C5-C6-S7-C8 180°; C6-S7-C8-Br9 180°", "delta_e_kcal_per_mol": 5.26}

COC(=O)[C@@H]1CCC[C@H]1Cc1ccccc1

{"conformer": "1", "shape": "C1-O2-C3-O4 2°; O2-C3-C5-C6 -112°; C8-C9-C10-C11 174°; C9-C10-C11-C12 65°", "delta_e_kcal_per_mol": 0.00}
{"conformer": "2", "shape": "C1-O2-C3-O4 -3°; O2-C3-C5-C6 74°; C8-C9-C10-C11 -173°; C9-C10-C11-C12 -99°", "delta_e_kcal_per_mol": 0.52}
{"conformer": "3", "shape": "C1-O2-C3-O4 1°; O2-C3-C5-C6 -170°; C8-C9-C10-C11 -64°; C9-C10-C11-C12 99°", "delta_e_kcal_per_mol": 0.71}
{"conformer": "4", "shape": "C1-O2-C3-O4 -2°; O2-C3-C5-C6 -77°; C8-C9-C10-C11 -65°; C9-C10-C11-C12 -76°", "delta_e_kcal_per_mol": 0.79}
{"conformer": "5", "shape": "C1-O2-C3-O4 -1°; O2-C3-C5-C6 -96°; C8-C9-C10-C11 62°; C9-C10-C11-C12 -91°", "delta_e_kcal_per_mol": 0.94}

CO[C@@]1(P(C)C)CCCCC[C@@H]2OC[C@@H](C(=O)O)[C@]21S

{"conformer": "1", "shape": "C1-O2-C3-P4 -65°; O2-C3-P4-C5 75°; C14-C15-C16-O17 -125°; C15-C16-O18-H44 -176°; C15-C19-S20-H45 -81°", "delta_e_kcal_per_mol": 0.00}
{"conformer": "2", "shape": "C1-O2-C3-P4 -87°; O2-C3-P4-C5 46°; C14-C15-C16-O17 46°; C15-C16-O18-H44 176°; C15-C19-S20-H45 123°", "delta_e_kcal_per_mol": 2.67}
{"conformer": "3", "shape": "C1-O2-C3-P4 -83°; O2-C3-P4-C5 -17°; C14-C15-C16-O17 64°; C15-C16-O18-H44 175°; C15-C19-S20-H45 -159°", "delta_e_kcal_per_mol": 2.84}
{"conformer": "4", "shape": "C1-O2-C3-P4 64°; O2-C3-P4-C5 -40°; C14-C15-C16-O17 58°; C15-C16-O18-H44 177°; C15-C19-S20-H45 -163°", "delta_e_kcal_per_mol": 4.44}
{"conformer": "5", "shape": "C1-O2-C3-P4 -50°; O2-C3-P4-C5 -169°; C14-C15-C16-O17 -132°; C15-C16-O18-H44 -177°; C15-C19-S20-H45 -81°", "delta_e_kcal_per_mol": 4.66}

CO[C@@]1(P(C)C)CCCCC[C@@H]2OC[C@H](C(=O)O)[C@]21S

{"conformer": "1", "shape": "C1-O2-C3-P4 -69°; O2-C3-P4-C5 -23°; C14-C15-C16-O17 158°; C15-C16-O18-H44 -178°; C15-C19-S20-H45 65°", "delta_e_kcal_per_mol": 0.00}
{"conformer": "2", "shape": "C1-O2-C3-P4 37°; O2-C3-P4-C5 45°; C14-C15-C16-O17 -58°; C15-C16-O18-H44 -178°; C15-C19-S20-H45 38°", "delta_e_kcal_per_mol": 3.43}
{"conformer": "3", "shape": "C1-O2-C3-P4 -76°; O2-C3-P4-C5 2°; C14-C15-C16-O17 121°; C15-C16-O18-H44 178°; C15-C19-S20-H45 58°", "delta_e_kcal_per_mol": 4.29}
{"conformer": "4", "shape": "C1-O2-C3-P4 -151°; O2-C3-P4-C5 62°; C14-C15-C16-O17 110°; C15-C16-O18-H44 -11°; C15-C19-S20-H45 117°", "delta_e_kcal_per_mol": 5.20}
{"conformer": "5", "shape": "C1-O2-C3-P4 -105°; O2-C3-P4-C5 44°; C14-C15-C16-O17 -17°; C15-C16-O18-H44 9°; C15-C19-S20-H45 -88°; hydrogen bond O18-H···O2 1.83 Å", "delta_e_kcal_per_mol": 6.82}